**Calculated geometry (isolated molecules, Å, at the energy minimum)**

Fc1ccc([C@@H](F)C[C@@H]2CO2)cc1, C10H10F2O

Rotational constants (GHz): 1.366, 0.458, 0.380

23
Fc1ccc([C@@H](F)C[C@@H]2CO2)cc1
F 3.601 1.901 1.917
H -1.334 1.220 -0.208
H 0.810 -1.608 2.027
H -3.440 1.782 -1.430
H -0.062 -1.470 -1.564
H 1.125 0.636 -1.601
C -1.621 -0.966 -0.175
C 0.851 -0.576 0.149
C 2.344 1.323 0.022
C 2.168 0.049 2.076
H 2.791 2.144 -0.518
H -3.848 -0.005 -1.565
H -1.767 -0.982 0.907
O -1.871 0.532 -2.131
C -1.869 0.417 -0.701
C -0.207 -1.434 -0.483
C 1.415 0.474 -0.570
C 1.233 -0.782 1.473
H 2.485 -0.099 3.098
C -3.093 0.758 -1.421
F -0.091 -2.740 -0.009
C 2.701 1.091 1.337
H -2.322 -1.666 -0.629

Fc1ccc([C@@H](F)C[C@H]2CO2)cc1, C10H10F2O

Rotational constants (GHz): 2.156, 0.341, 0.316

23
Fc1ccc([C@@H](F)C[C@H]2CO2)cc1
C -2.365 1.078 1.237
O -3.073 -0.062 1.739
H -3.996 0.462 -0.103
H -0.926 1.651 -0.246
H 1.864 -2.975 -1.855
C 3.015 0.151 -1.222
C 1.900 -1.990 -1.414
F 3.838 -1.520 -2.650
H 0.157 -2.239 -0.196
C -3.763 0.851 0.880
H -0.384 -0.670 1.637
C 2.914 -1.117 -1.762
C -1.253 0.754 0.285
C 2.055 0.563 -0.304
C 0.953 -1.566 -0.489
H -1.607 0.033 -0.453
H -4.541 1.428 1.361
H -2.145 1.820 1.996
F 0.446 1.138 1.867
C -0.058 0.161 1.009
H 2.119 1.546 0.137
C 1.020 -0.291 0.066
H 3.830 0.795 -1.517

N#C[C@@H](F)Cc1ccc(N)cc1, C9H9FN2

Rotational constants (GHz): 2.104, 0.496, 0.433

21
N#C[C@@H](F)Cc1ccc(N)cc1
N -0.081 -2.079 3.000
C -1.153 0.499 0.586
H 0.505 2.685 -0.896
C -0.225 -1.362 1.813
C -0.423 0.156 -0.551
H -0.868 -2.021 3.624
H -0.388 0.394 -2.693
H 0.989 -1.249 -1.351
H 0.232 -3.027 2.882
C 0.508 -1.712 0.677
C 1.920 1.524 -1.914
F 0.359 2.929 -2.881
C 0.408 -0.961 -0.485
H 1.162 -2.574 0.707
H -1.815 1.355 0.558
H -1.464 1.508 -1.852
C 0.563 2.086 -1.805
H -1.636 0.040 2.624
C -0.503 0.998 -1.794
N 2.972 1.055 -2.006
C -1.060 -0.245 1.754

N#CC[C@@H](F)C(F)F, C4H4F3N

Rotational constants (GHz): 3.812, 1.184, 1.065

12
N#CC[C@@H](F)C(F)F
F 1.704 0.539 1.364
H -1.445 0.790 0.061
N -2.473 -2.170 -0.339
H -0.783 -0.161 1.391
F 0.741 2.057 0.120
C 1.345 0.848 0.094
H 2.237 0.919 -0.525
H 0.854 -1.190 -0.273
C -1.809 -1.269 -0.052
C 0.385 -0.215 -0.403
F 0.197 -0.003 -1.750
C -0.951 -0.145 0.314